# Computed vibrations (isolated molecules, harmonic)

## O=C(OCS)c1cc(/N=N/c2cn[nH]c2)ccn1, C10H9N5O2S

Vibrational wavenumbers, cm⁻¹: 13, 21, 51, 57, 67, 105, 127, 150, 172, 220, 241, 270, 290, 346, 373, 380, 423, 449, 496, 544, 554, 582, 595, 657, 691, 707, 725, 736, 785, 803, 818, 833, 870, 879, 897, 930, 942, 944, 999, 1001, 1011, 1012, 1059, 1074, 1102, 1133, 1159, 1214, 1222, 1278, 1303, 1306, 1320, 1340, 1372, 1413, 1432, 1445, 1471, 1487, 1506, 1524, 1594, 1615, 1641, 1768, 2716, 3108, 3181, 3181, 3226, 3228, 3278, 3280, 3685
Zero-point energy: 120.7 kcal/mol
Entropy at 298.15 K (vibrations below 60 cm^-1 counted as 60): 539.9 J/(mol K)
Rotational constants (GHz): 1.176, 0.121, 0.112

## COc1ccccc1Nc1cc[nH]n1, C10H11N3O

Vibrational wavenumbers, cm⁻¹: 30, 44, 88, 120, 170, 213, 253, 301, 303, 324, 338, 403, 454, 460, 488, 573, 580, 616, 640, 703, 737, 746, 753, 784, 800, 854, 860, 872, 933, 940, 983, 1005, 1059, 1067, 1084, 1112, 1141, 1179, 1185, 1209, 1218, 1248, 1278, 1285, 1336, 1380, 1406, 1468, 1486, 1500, 1502, 1504, 1519, 1536, 1601, 1618, 1649, 1659, 3025, 3094, 3155, 3188, 3204, 3219, 3248, 3261, 3279, 3650, 3709
Zero-point energy: 126.7 kcal/mol
Entropy at 298.15 K (vibrations below 60 cm^-1 counted as 60): 455.3 J/(mol K)
Rotational constants (GHz): 1.375, 0.425, 0.325

## CCOc1nnccc1CO, C7H10N2O2

Vibrational wavenumbers, cm⁻¹: 64, 99, 107, 126, 152, 230, 262, 284, 328, 366, 460, 463, 497, 571, 633, 648, 779, 802, 819, 861, 883, 950, 973, 989, 1059, 1074, 1080, 1124, 1150, 1187, 1218, 1239, 1255, 1303, 1326, 1372, 1390, 1424, 1428, 1440, 1476, 1497, 1505, 1507, 1530, 1609, 1647, 3020, 3051, 3071, 3112, 3113, 3134, 3140, 3188, 3204, 3807
Zero-point energy: 107.3 kcal/mol
Entropy at 298.15 K (vibrations below 60 cm^-1 counted as 60): 422.2 J/(mol K)
Rotational constants (GHz): 1.529, 0.944, 0.607